Enthalpies of homolysis (computed, isolated molecules, 298.15 K, from a machine-learned potential, ±2 kJ/mol):

CCN1CCC(C#N)C1

bond,radicals formed,enthalpy of homolysis (kJ/mol)
C-C,CCN1C[CH]CC1 + [C]#N,495
C-H,[CH2]CN1CCC(C#N)C1 + [H],425
C-H,CCN1C[CH]C(C#N)C1 + [H],413
C-H,C[CH]N1CCC(C#N)C1 + [H],389
C-H,CCN1[CH]C(C#N)CC1 + [H],382
C-H,CCN1[CH]CC(C#N)C1 + [H],382
C-H,CCN1CC[C](C#N)C1 + [H],373
C-C,[CH3] + [CH2]N1CCC(C#N)C1,346
C-N,[CH2]C + N#CC1CC[N]C1,328

CCN1CCC(C(=O)O)C1

bond,radicals formed,enthalpy of homolysis (kJ/mol)
C-O,CCN1CCC([C]=O)C1 + [OH],462
O-H,CCN1CCC(C([O])=O)C1 + [H],462
C-H,[CH2]CN1CCC(C(=O)O)C1 + [H],426
C-H,CCN1C[CH]C(C(=O)O)C1 + [H],409
C-H,C[CH]N1CCC(C(=O)O)C1 + [H],394
C-H,CCN1[CH]CC(C(=O)O)C1 + [H],387
C-C,CCN1C[CH]CC1 + O=[C]O,382
C-H,CCN1[CH]C(C(=O)O)CC1 + [H],381
C-H,CCN1CC[C](C(=O)O)C1 + [H],379
C-C,[CH3] + [CH2]N1CCC(C(=O)O)C1,350
C-N,[CH2]C + O=C(O)C1CC[N]C1,331

CCN1CCC(C(=O)OC)C1

bond,radicals formed,enthalpy of homolysis (kJ/mol)
C-H,[CH2]CN1CCC(C(=O)OC)C1 + [H],425
C-O,CCN1CCC([C]=O)C1 + C[O],421
C-H,[CH2]OC(=O)C1CCN(CC)C1 + [H],416
C-H,CCN1C[CH]C(C(=O)OC)C1 + [H],412
C-H,C[CH]N1CCC(C(=O)OC)C1 + [H],388
C-H,CCN1[CH]CC(C(=O)OC)C1 + [H],383
C-C,CCN1C[CH]CC1 + CO[C]=O,382
C-H,CCN1[CH]C(C(=O)OC)CC1 + [H],377
C-H,CCN1CC[C](C(=O)OC)C1 + [H],376
C-O,CCN1CCC(C([O])=O)C1 + [CH3],366
C-C,[CH3] + [CH2]N1CCC(C(=O)OC)C1,343
C-N,[CH2]C + COC(=O)C1CC[N]C1,326

CCN1CCC(C(C)=O)C1

bond,radicals formed,enthalpy of homolysis (kJ/mol)
C-H,[CH2]CN1CCC(C(C)=O)C1 + [H],424
C-H,CCN1C[CH]C(C(C)=O)C1 + [H],409
C-H,[CH2]C(=O)C1CCN(CC)C1 + [H],403
C-H,C[CH]N1CCC(C(C)=O)C1 + [H],387
C-H,CCN1[CH]CC(C(C)=O)C1 + [H],382
C-H,CCN1[CH]C(C(C)=O)CC1 + [H],378
C-H,CCN1CC[C](C(C)=O)C1 + [H],366
C-C,CCN1CCC([C]=O)C1 + [CH3],354
C-C,[CH3] + [CH2]N1CCC(C(C)=O)C1,345
C-C,CCN1C[CH]CC1 + C[C]=O,339
C-N,[CH2]C + CC(=O)C1CC[N]C1,329

CCN1CCC(C)C1

bond,radicals formed,enthalpy of homolysis (kJ/mol)
C-H,[CH2]C1CCN(CC)C1 + [H],425
C-H,[CH2]CN1CCC(C)C1 + [H],424
C-H,CCN1C[CH]C(C)C1 + [H],408
C-H,CCN1CC[C](C)C1 + [H],400
C-H,C[CH]N1CCC(C)C1 + [H],384
C-H,CCN1[CH]C(C)CC1 + [H],380
C-H,CCN1[CH]CC(C)C1 + [H],379
C-C,CCN1C[CH]CC1 + [CH3],365
C-C,[CH3] + [CH2]N1CCC(C)C1,340
C-N,[CH2]C + CC1CC[N]C1,324

CCN1CCC(C2CC2)C1

bond,radicals formed,enthalpy of homolysis (kJ/mol)
C-H,CCN1CCC(C2[CH]C2)C1 + [H],455
C-H,CCN1CCC([C]2CC2)C1 + [H],445
C-H,[CH2]CN1CCC(C2CC2)C1 + [H],425
C-H,CCN1C[CH]C(C2CC2)C1 + [H],410
C-C,CCN1C[CH]CC1 + [CH]1CC1,403
C-H,CCN1CC[C](C2CC2)C1 + [H],394
C-H,C[CH]N1CCC(C2CC2)C1 + [H],386
C-H,CCN1[CH]C(C2CC2)CC1 + [H],381
C-H,CCN1[CH]CC(C2CC2)C1 + [H],380
C-C,[CH3] + [CH2]N1CCC(C2CC2)C1,344
C-N,[CH2]C + C1CC(C2CC2)C[N]1,325

CCN1CCC(C=O)C1

bond,radicals formed,enthalpy of homolysis (kJ/mol)
C-H,[CH2]CN1CCC(C=O)C1 + [H],425
C-H,CCN1C[CH]C(C=O)C1 + [H],412
C-H,C[CH]N1CCC(C=O)C1 + [H],388
C-H,CCN1[CH]CC(C=O)C1 + [H],383
C-H,CCN1[CH]C(C=O)CC1 + [H],376
C-H,CCN1CCC([C]=O)C1 + [H],375
C-H,CCN1CC[C](C=O)C1 + [H],362
C-C,[CH3] + [CH2]N1CCC(C=O)C1,346
C-C,CCN1C[CH]CC1 + [CH]=O,340
C-N,[CH2]C + O=CC1CC[N]C1,327

CCN1CCC(CN)C1

bond,radicals formed,enthalpy of homolysis (kJ/mol)
C-H,[CH2]CN1CCC(CN)C1 + [H],425
N-H,CCN1CCC(C[NH])C1 + [H],414
C-H,CCN1C[CH]C(CN)C1 + [H],409
C-H,CCN1CC[C](CN)C1 + [H],404
C-H,C[CH]N1CCC(CN)C1 + [H],386
C-H,CCN1[CH]CC(CN)C1 + [H],381
C-H,CCN1[CH]C(CN)CC1 + [H],380
C-H,CCN1CCC([CH]N)C1 + [H],379
C-N,[CH2]C1CCN(CC)C1 + [NH2],360
C-C,[CH3] + [CH2]N1CCC(CN)C1,343
C-C,CCN1C[CH]CC1 + [CH2]N,335
C-N,[CH2]C + NCC1CC[N]C1,327